Reaction energies, calculated (isolated molecules, 298.15 K, machine-learned potential, ±3 kJ/mol)

reaction: heat of reaction (kJ/mol) | Gibbs energy of reaction (kJ/mol) | log10 K
- COC(=O)CC(C)CSC + chlorine (ClCl) ⇌ COC(=O)C(Cl)C(C)CSC + hydrogen chloride (Cl): -109.0 | -104.8 | 18.4
- CS(=O)(=O)CS + chlorine (ClCl) ⇌ CS(=O)(=O)C(S)Cl + hydrogen chloride (Cl): -97.0 | -94.3 | 16.5
- Cc1oc(C=O)cc1N(C)C + methanol (CO) ⇌ COC(O)c1cc(N(C)C)c(C)o1: -27.9 | 23.7 | -4.2